**Calculated vibrations (isolated molecules, harmonic)**

CN(C)C[C@@](O)(C#N)c1ccc(C#N)cc1, C12H13N3O:

Vibrational wavenumbers, cm⁻¹: 32, 40, 48, 88, 118, 127, 143, 175, 218, 236, 253, 263, 270, 342, 387, 402, 407, 427, 445, 459, 494, 550, 556, 572, 604, 653, 674, 732, 758, 786, 842, 859, 867, 933, 973, 982, 999, 1041, 1068, 1072, 1085, 1122, 1126, 1144, 1198, 1201, 1221, 1226, 1257, 1308, 1312, 1329, 1340, 1389, 1431, 1444, 1450, 1470, 1494, 1498, 1508, 1515, 1522, 1547, 1614, 1660, 2280, 2282, 2975, 2977, 3003, 3089, 3098, 3103, 3135, 3157, 3186, 3206, 3213, 3227, 3588
Zero-point energy: 6.312 eV
Entropy at 298.15 K (vibrations below 60 cm^-1 counted as 60): 520.3 J/(mol K)
Rotational constants (GHz): 1.189, 0.263, 0.245

CCC[Si](C)(C)NC(=O)[C@@H]1C[C@@H](CNc2nnon2)[C@@H](NO)C1, C13H26N6O3Si:

Vibrational wavenumbers, cm⁻¹: 8, 11, 18, 32, 46, 56, 63, 67, 86, 95, 103, 119, 142, 152, 157, 160, 169, 183, 195, 214, 237, 250, 255, 264, 278, 298, 312, 321, 357, 370, 374, 402, 458, 529, 537, 564, 584, 602, 633, 642, 657, 676, 695, 705, 717, 739, 754, 764, 769, 772, 793, 798, 830, 848, 862, 871, 873, 883, 914, 917, 923, 962, 970, 1005, 1020, 1025, 1046, 1049, 1060, 1065, 1093, 1095, 1100, 1115, 1140, 1154, 1201, 1219, 1235, 1250, 1254, 1260, 1284, 1287, 1292, 1295, 1308, 1320, 1327, 1336, 1351, 1356, 1370, 1371, 1386, 1405, 1408, 1414, 1444, 1447, 1451, 1463, 1463, 1469, 1476, 1479, 1491, 1496, 1500, 1505, 1508, 1512, 1548, 1660, 1726, 3007, 3015, 3021, 3026, 3027, 3030, 3032, 3053, 3058, 3059, 3068, 3076, 3099, 3104, 3107, 3109, 3110, 3111, 3112, 3118, 3121, 3127, 3473, 3594, 3603, 3824
Zero-point energy: 11.137 eV
Entropy at 298.15 K (vibrations below 60 cm^-1 counted as 60): 732.7 J/(mol K)
Rotational constants (GHz): 0.325, 0.119, 0.102

CC(=O)[C@@H](Cl)CC1CCC1, C8H13ClO:

Vibrational wavenumbers, cm⁻¹: 38, 47, 83, 103, 155, 168, 184, 244, 298, 371, 413, 455, 530, 576, 638, 718, 775, 792, 836, 901, 922, 939, 964, 979, 1001, 1015, 1040, 1100, 1125, 1147, 1202, 1219, 1252, 1260, 1262, 1267, 1269, 1278, 1301, 1312, 1362, 1398, 1404, 1469, 1476, 1481, 1484, 1492, 1519, 1770, 3021, 3047, 3053, 3054, 3065, 3071, 3079, 3114, 3116, 3117, 3127, 3135, 3169
Zero-point energy: 5.344 eV
Entropy at 298.15 K (vibrations below 60 cm^-1 counted as 60): 439.6 J/(mol K)
Rotational constants (GHz): 1.931, 0.613, 0.538